Binding of pairs of molecules (computed, gas phase, best geometry found, against the relaxed molecules far apart, ±0.4 kJ/mol):

pair                                              interaction energy (kJ/mol)  closest contact
sulfur dioxide, O=S=O with neopentane, CC(C)(C)C  -8                           O···H 2.94 Å